Geometry (computed, gas phase, Å, at the energy minimum)

22
C7H12F2O
C -0.29 -0.75 0.65
H 0.93 1.79 0.34
H -0.36 -2.39 -0.81
C -0.32 0.28 -0.51
O -2.31 2.37 -0.10
H -0.81 3.39 0.91
H -3.00 2.75 0.44
C -0.02 1.72 -0.19
H 0.67 -0.68 -2.31
H -1.27 0.20 -1.04
C -1.10 2.37 0.65
H 0.41 -0.45 1.42
F 2.44 -1.87 0.82
H 1.99 -3.19 -0.59
H -1.23 -1.06 1.10
C 0.76 -0.55 -1.23
H -1.22 1.81 1.58
C 0.38 -1.75 -0.33
H 0.08 2.29 -1.12
F 1.00 -3.49 1.11
C 1.49 -2.61 0.19
H 1.76 -0.19 -0.99
SMILES: OCC[C@@H]1C[C@H](C(F)F)C1

16
C4H9ClN2
N -0.01 -2.11 -0.08
H -0.72 2.37 -0.02
C -0.70 -1.55 1.11
H 1.80 1.02 -0.98
N -0.13 0.40 -0.32
Cl -1.05 -2.16 -1.47
H -0.46 -2.06 2.03
H 0.58 1.85 1.07
H -1.08 1.26 1.32
H 0.43 1.56 -1.96
C 0.31 -0.74 0.40
C 0.82 0.73 -1.38
H -1.73 -1.25 0.96
C -0.34 1.53 0.56
H 1.33 -0.72 0.78
H 0.95 -0.13 -2.03
SMILES: CN(C)[C@H]1C[N@@]1Cl

12
C5H4BrNO
H -2.03 -1.86 -0.76
H 2.05 1.70 0.64
Br 2.66 -0.13 -0.94
C -1.33 -1.11 -0.42
C -0.01 -1.14 -0.87
N -1.79 -0.19 0.43
C 0.39 0.80 0.48
O 1.16 1.79 0.99
H -1.33 1.48 1.55
H 0.33 -1.91 -1.55
C 0.85 -0.17 -0.40
C -0.95 0.74 0.86
SMILES: Oc1cnccc1Br

22
C10H12
H -1.74 1.58 0.42
C -1.39 -2.43 -0.70
H -2.59 -0.72 -1.17
H -1.59 1.54 -1.32
C -1.65 -1.07 -0.76
H 1.84 2.49 1.09
H 1.70 -2.28 0.69
H -2.12 -3.14 -1.05
H 0.77 2.16 -1.18
C 0.50 -0.57 0.21
C -0.18 -2.87 -0.17
C -0.71 -0.13 -0.32
C 0.75 -1.94 0.28
H 0.40 1.80 1.82
C -1.05 1.34 -0.39
C 0.18 2.24 -0.27
H 2.35 0.44 -0.08
H -0.13 3.28 -0.17
H 0.04 -3.93 -0.11
C 1.56 0.40 0.68
C 1.02 1.80 0.92
H 2.03 0.00 1.58
SMILES: c1ccc2c(c1)CCCC2